Tautomers, computed (gas phase, 298.15 K, ±0.6 kcal/mol)

| tautomer A | tautomer B | ΔH (A to B) (kcal/mol) | ΔG (A to B) (kcal/mol) |
| --- | --- | --- | --- |
| CN(CNc1nnon1)CC(C)(C)C | CN(CN=c1nno[nH]1)CC(C)(C)C | 21.5 | 22.2 |